**Conformers (calculated, isolated molecules, atoms numbered as in the SMILES, hydrogens last, machine-learned potential, ±0.1 kcal/mol)**

CN[C@H]1[C@@H](OC)OC[C@H]1C:

conformer	shape	relative energy (kcal/mol)
1	C1-N2-C3-C4 65°; C3-C4-O5-C6 180°	0.00
2	C1-N2-C3-C4 173°; C3-C4-O5-C6 -177°	0.35
3	C1-N2-C3-C4 147°; C3-C4-O5-C6 -178°; hydrogen bond N2-H···O5 2.03 Å	1.71
4	C1-N2-C3-C4 64°; C3-C4-O5-C6 180°	3.21
5	C1-N2-C3-C4 -54°; C3-C4-O5-C6 -176°	4.70

CN[C@H]1[C@@H](OC)OC[C@@H]1C:

conformer	shape	relative energy (kcal/mol)
1	C1-N2-C3-C4 67°; C3-C4-O5-C6 180°	0.00
2	C1-N2-C3-C4 -177°; C3-C4-O5-C6 -179°	1.70
3	C1-N2-C3-C4 -73°; C3-C4-O5-C6 -180°	3.99

NC(=O)[C@H]1CCC[C@H](C(=O)O)N1:

conformer	shape	relative energy (kcal/mol)
1	H13-N1-C2-O3 5°; N1-C2-C4-C5 -152°; C7-C8-C9-O10 -99°; C8-C9-O11-H23 -176°; C2 on C4 axial; C9 on C8 equatorial	0.00
2	H13-N1-C2-O3 -6°; N1-C2-C4-C5 -103°; C7-C8-C9-O10 -138°; C8-C9-O11-H23 177°; C2 on C4 equatorial; C9 on C8 axial	0.43
3	H13-N1-C2-O3 9°; N1-C2-C4-C5 -152°; C7-C8-C9-O10 -119°; C8-C9-O11-H23 180°; C2 on C4 equatorial; C9 on C8 axial	2.65
4	H13-N1-C2-O3 175°; N1-C2-C4-C5 -152°; C7-C8-C9-O10 24°; C8-C9-O11-H23 -177°; C2 on C4 equatorial; C9 on C8 axial	3.13
5	H13-N1-C2-O3 6°; N1-C2-C4-C5 29°; C7-C8-C9-O10 -129°; C8-C9-O11-H23 177°; C2 on C4 equatorial; C9 on C8 axial	3.16

NC(=O)[C@H]1CCC[C@@H](C(=O)O)N1:

conformer	shape	relative energy (kcal/mol)
1	H13-N1-C2-O3 -5°; N1-C2-C4-C5 -101°; C7-C8-C9-O10 140°; C8-C9-O11-H23 -177°; C2 on C4 equatorial; C9 on C8 equatorial	0.00
2	H13-N1-C2-O3 4°; N1-C2-C4-C5 -148°; C7-C8-C9-O10 96°; C8-C9-O11-H23 176°; C2 on C4 equatorial; C9 on C8 equatorial	0.19
3	H13-N1-C2-O3 -172°; N1-C2-C4-C5 -100°; C7-C8-C9-O10 -15°; C8-C9-O11-H23 179°; C2 on C4 equatorial; C9 on C8 equatorial	0.64
4	H13-N1-C2-O3 174°; N1-C2-C4-C5 -148°; C7-C8-C9-O10 -91°; C8-C9-O11-H23 -177°; C2 on C4 equatorial; C9 on C8 equatorial	1.37
5	H13-N1-C2-O3 170°; N1-C2-C4-C5 23°; C7-C8-C9-O10 -83°; C8-C9-O11-H23 4°; C2 on C4 equatorial; C9 on C8 equatorial; hydrogen bond O11-H···N12 2.00 Å	2.66

OC[C@H]1CCC[C@H]2C[C@H](Cl)CS[C@@H]12:

conformer	shape	relative energy (kcal/mol)
1	H14-O1-C2-C3 79°; O1-C2-C3-C4 -174°; C2 on C3 equatorial; C8 on C7 equatorial; S12 on C13 axial; C6 on C7 axial; Cl10 on C9 equatorial; C3 on C13 equatorial	0.00
2	H14-O1-C2-C3 172°; O1-C2-C3-C4 175°; C2 on C3 equatorial; C8 on C7 equatorial; S12 on C13 axial; C6 on C7 axial; Cl10 on C9 equatorial; C3 on C13 equatorial	0.94
3	H14-O1-C2-C3 -72°; O1-C2-C3-C4 -51°; C2 on C3 equatorial; C8 on C7 equatorial; S12 on C13 axial; C6 on C7 axial; Cl10 on C9 equatorial; C3 on C13 equatorial	1.20
4	H14-O1-C2-C3 -75°; O1-C2-C3-C4 68°; C2 on C3 equatorial; C8 on C7 equatorial; S12 on C13 axial; C6 on C7 axial; Cl10 on C9 equatorial; C3 on C13 equatorial	1.81
5	H14-O1-C2-C3 76°; O1-C2-C3-C4 178°	6.20

OC[C@H]1CCC[C@H]2C[C@@H](Cl)CS[C@H]12:

conformer	shape	relative energy (kcal/mol)
1	H14-O1-C2-C3 -82°; O1-C2-C3-C4 -73°; C2 on C3 equatorial; C8 on C7 equatorial; S12 on C13 equatorial; C6 on C7 equatorial; Cl10 on C9 equatorial; C3 on C13 equatorial	0.00
2	H14-O1-C2-C3 -170°; O1-C2-C3-C4 -64°; C2 on C3 equatorial; C8 on C7 equatorial; S12 on C13 equatorial; C6 on C7 equatorial; Cl10 on C9 equatorial; C3 on C13 equatorial	0.71
3	H14-O1-C2-C3 70°; O1-C2-C3-C4 157°; C2 on C3 equatorial; C8 on C7 equatorial; S12 on C13 equatorial; C6 on C7 equatorial; Cl10 on C9 equatorial; C3 on C13 equatorial	0.78
4	H14-O1-C2-C3 173°; O1-C2-C3-C4 57°; C2 on C3 equatorial; C8 on C7 equatorial; S12 on C13 equatorial; C6 on C7 equatorial; Cl10 on C9 equatorial; C3 on C13 equatorial	1.20
5	H14-O1-C2-C3 75°; O1-C2-C3-C4 -65°; C2 on C3 equatorial; C8 on C7 equatorial; S12 on C13 equatorial; C6 on C7 equatorial; Cl10 on C9 equatorial; C3 on C13 equatorial	1.46